**Geometry, calculated (gas phase, Å, at the energy minimum)**

42
C14H20ClN4O2P
N 0.553 -4.184 1.991
Cl 3.355 -1.010 -0.801
H -5.235 -1.881 0.096
C 2.371 2.499 0.239
N 3.213 2.171 -0.906
H -1.665 2.550 -1.805
C 2.516 1.305 -1.838
O 0.494 -2.506 -0.949
C 1.803 1.274 0.946
H -2.293 2.055 0.761
H 1.800 -1.337 1.168
H 1.159 1.576 1.772
C 0.041 -2.181 0.334
C -0.629 2.214 -1.727
H -1.231 1.148 1.833
C -2.287 -1.679 1.402
H -0.672 2.674 1.115
N -2.067 -2.471 -0.807
H 2.638 0.722 1.390
P -0.689 0.819 -0.529
C -1.256 1.770 0.939
C -3.400 -2.410 -0.897
C 0.336 -3.313 1.262
H 1.389 -0.548 -1.964
C 0.816 -0.963 0.889
O -1.703 -1.370 2.573
C -1.490 -2.070 0.308
C -4.159 -1.954 0.161
H 4.044 1.691 -0.579
C 1.932 0.030 -1.222
H 2.961 3.086 0.943
H 1.711 1.878 -2.293
H 0.332 -0.658 1.816
H -0.298 -2.785 -1.440
H -0.330 1.866 -2.714
H -2.419 -1.199 3.197
H 1.566 3.147 -0.111
H 3.199 1.019 -2.635
N -3.597 -1.601 1.325
H -0.015 3.063 -1.435
H -3.851 -2.733 -1.824
C 1.053 0.298 0.018

Structure: CP(C)[C@]1(C[C@@](O)(C#N)c2nccnc2O)CCNC[C@H]1Cl

41
C11H19FN3O5PS
H -2.233 1.268 1.485
O 1.389 1.919 -2.926
C -1.482 1.935 1.066
H -0.759 -3.035 -1.015
C -0.127 -0.724 2.829
H 1.846 2.756 -3.038
H -2.483 -1.421 -2.107
F -2.283 1.400 -1.052
C 0.548 0.350 1.905
C -0.513 0.032 -0.344
O 0.618 -0.056 0.563
C 2.142 1.110 -2.005
O 2.804 1.108 1.672
H 2.102 1.563 -1.013
C 1.521 -0.267 -2.003
H -1.885 2.942 0.983
H 0.078 2.175 -1.725
H -1.224 0.697 3.794
H 3.183 1.046 -2.321
C 3.513 0.385 0.870
P -1.826 -1.211 0.269
O 0.266 -1.872 2.741
C -0.900 -2.777 0.035
H -0.287 -1.345 -1.983
H -1.435 -0.950 4.347
H 0.059 -2.720 0.543
N -1.030 -0.285 3.714
H -0.511 0.299 -2.473
H 2.054 -0.881 -1.281
C 0.013 -0.326 -1.748
C -2.989 -1.364 -1.143
H -1.480 -3.569 0.508
O -0.299 2.435 -0.864
N 4.198 -0.231 0.162
H 2.204 -0.663 2.391
H 1.685 -0.709 -2.987
C -1.089 1.471 -0.321
S -0.040 2.052 2.137
N 1.882 0.303 2.475
H -3.534 -2.296 -0.986
H -3.698 -0.543 -1.156

Structure: CP(C)[C@]1(CCCO)O[C@](NOC#N)(C(N)=O)SC[C@]1(O)F

50
C17H26N5OP
H 0.184 0.368 5.044
C -1.536 1.975 2.911
N 1.899 -2.894 -2.680
C -1.471 1.207 4.048
H -2.246 0.824 4.687
N 0.860 -0.756 0.927
C 0.859 0.465 -1.777
H -2.433 2.342 2.442
C 0.843 2.057 0.103
C -2.274 0.775 -2.498
H -2.591 -0.207 -2.150
C -0.206 2.170 2.441
C -0.290 -2.906 1.320
C 0.624 1.517 3.325
C -0.010 0.984 -0.613
H 1.706 1.533 0.521
H -1.030 0.167 1.115
C 2.240 -3.768 -0.808
N 2.520 -3.929 -2.095
H 0.856 -0.530 1.913
C 0.484 -0.904 -2.373
H 1.234 2.731 -0.664
H -0.584 -1.090 -2.278
H 1.974 -2.779 -3.675
H -0.355 -4.170 -0.301
H 0.682 -0.879 -3.447
H -3.159 1.286 -2.878
H -1.564 0.661 -3.318
H -0.629 3.994 -1.466
N -0.809 -3.888 0.548
H 0.926 3.687 1.468
C 1.232 -2.080 -1.824
H -1.592 -4.408 0.900
C 0.978 -2.196 0.795
H 1.889 0.405 -1.418
C 1.436 -2.630 -0.566
H -0.676 3.439 0.820
C -1.054 3.222 -2.105
O -0.774 -2.574 2.387
H -0.321 2.946 -2.865
H 1.697 1.428 3.347
N -0.155 0.938 4.294
H 1.756 -2.507 1.498
H 2.629 -4.465 -0.084
C 0.200 2.914 1.204
C -0.352 -0.175 0.335
H -1.923 3.648 -2.607
H 0.858 1.207 -2.578
H -0.897 -0.946 -0.219
P -1.635 1.793 -1.103

Structure: CP(C)[C@]1(CCc2cc[nH]c2)CCc2[nH]ncc2[C@H](C(N)=O)NC1